# Reaction energies (calculated, isolated molecules, 298.15 K, from a machine-learned potential, ±3 kJ/mol)

reaction: heat of reaction (kJ/mol); ΔG (kJ/mol)
C=CCN=C(CNC(C)=O)OC + hydrogen chloride (Cl) → COC(CNC(C)=O)=NCC(C)Cl: -78.7; -35.2
C=CCN=C(CNC(C)=O)OC + hydrogen ([H][H]) → C=CCNC(CNC(C)=O)OC: -64.5; -32.6
C=CCN=C(CNC(C)=O)OC + chlorine (ClCl) → C=CCN=C(OC)C(Cl)NC(C)=O + hydrogen chloride (Cl): -116.8; -117.6
C=CCN=C(CNC(C)=O)OC + water (O) → C=CCN=C(CN)OC + acetic acid (CC(=O)O): 25.6; 16.4
C=CCN=C(CNC(C)=O)OC + bromine (BrBr) → COC(CNC(C)=O)=NCC(Br)CBr: -125.4; -75.2
C=CCN=C(CNC(C)=O)OC + water (O) → COC(CNC(C)=O)=NCCCO: -51.7; -2.3
C=CCN=C(CNC(C)=O)OC + methane (C) → C=CCN=C(C)OC + N-methylacetamide (CNC(C)=O): 13.1; -4.8
C=CCN=C(CNC(C)=O)OC + hydrogen chloride (Cl) → COC(CNC(C)=O)=NCCCCl: -68.4; -25.4
NC(=O)CC(=O)C=C(O)c1ccc(N)cc1 + water (O) → NC(=O)CC(=O)C(O)C(O)c1ccc(N)cc1: 36.1; 82.5
NC(=O)CC(=O)C=C(O)c1ccc(N)cc1 + water (O) → NC(=O)CC(O)(O)C=C(O)c1ccc(N)cc1: 13.9; 61.6
NC(=O)CC(=O)C=C(O)c1ccc(N)cc1 + chlorine (ClCl) → NC(=O)C(Cl)C(=O)C=C(O)c1ccc(N)cc1 + hydrogen chloride (Cl): -98.7; -96.6
NC(=O)CC(=O)C=C(O)c1ccc(N)cc1 + water (O) → ammonia (N) + Nc1ccc(C(O)=CC(=O)CC(=O)O)cc1: 12.7; 13.5
NC(=O)CC(=O)C=C(O)c1ccc(N)cc1 + hydrogen ([H][H]) → NC(=O)CC(=O)CC(O)c1ccc(N)cc1: -36.4; -4.8
NC(=O)CC(=O)C=C(O)c1ccc(N)cc1 + hydrogen cyanide (C#N) → N#CC(O)(C=C(O)c1ccc(N)cc1)CC(N)=O: 0.5; 46.7
NC(=O)CC(=O)C=C(O)c1ccc(N)cc1 + hydrogen bromide (Br) → NC(=O)CC(=O)C(Br)C(O)c1ccc(N)cc1: 18.4; 61.7
NC(=O)CC(=O)C=C(O)c1ccc(N)cc1 + methanol (CO) → COC(O)(C=C(O)c1ccc(N)cc1)CC(N)=O: 10.1; 63.8
CSC(C)CC=O + methanol (CO) → COC(O)CC(C)SC: -56.6; 0.3
CSC(C)CC=O + chlorine (ClCl) → CSC(C)(Cl)CC=O + hydrogen chloride (Cl): -125.4; -119.7
CSC(C)CC=O + methylamine (CN) → CN=CCC(C)SC + water (O): -18.6; -13.4
CSC(C)CC=O + hydrogen peroxide (OO) → CSC(C)CC(=O)O + water (O): -371.6; -366.0
CSC(C)CC=O + chlorine (ClCl) → CSC(CCl)CC=O + hydrogen chloride (Cl): -119.3; -117.0
CSC(C)CC=O + hydrogen ([H][H]) → CSC(C)CCO: -75.5; -35.9
CSC(C)CC=O + methane (C) → acetaldehyde (CC=O) + CSC(C)C: 8.7; -0.5
CSC(C)CC=O + water (O) → CSC(C)CC(O)O: -36.7; 14.4
C1CN(C2CC2)CCN1 + chlorine (ClCl) → ClC1CN(C2CC2)CCN1 + hydrogen chloride (Cl): -134.6; -132.8
C1CN(C2CC2)CCN1 + chlorine (ClCl) → ClC1CC1N1CCNCC1 + hydrogen chloride (Cl): -116.9; -115.8
C1CN(C2CC2)CCN1 + hydrogen ([H][H]) → CC(C)N1CCNCC1: -146.4; -113.5
C1CN(C2CC2)CCN1 + hydrogen ([H][H]) → CCCN1CCNCC1: -142.7; -111.7
OCCC1CCCSC2CCC12 → O=CCC1CCCSC2CCC12 + hydrogen ([H][H]): 64.2; 29.2
OCCC1CCCSC2CCC12 → C=CC1CCCSC2CCC12 + water (O): 31.7; -14.5
OCCC1CCCSC2CCC12 + hydrogen ([H][H]) → CC1SCCCC(CCO)C1C: -129.8; -95.2
OCCC1CCCSC2CCC12 + hydrogen peroxide (OO) → O=S1CCCC(CCO)C2CCC21 + water (O): -213.5; -207.3
OCCC1CCCSC2CCC12 + chlorine (ClCl) → OCCC1CCCSC2CCC12Cl + hydrogen chloride (Cl): -139.7; -135.6
OCCC1CCCSC2CCC12 + chlorine (ClCl) → OC(Cl)CC1CCCSC2CCC12 + hydrogen chloride (Cl): -146.0; -140.8
OCCC1CCCSC2CCC12 + methane (C) → CCC1CCCSC2CCC12 + methanol (CO): 29.7; 21.3
OCCC1CCCSC2CCC12 + methane (C) → CC1CCCSC2CCC12 + ethanol (CCO): 7.7; -0.3
CSC(=O)CCC(=O)[N+](=O)[O-] + 3 hydrogen ([H][H]) → CSC(=O)CCC(N)=O + 2 water (O): -530.4; -515.3
CSC(=O)CCC(=O)[N+](=O)[O-] + methane (C) → CCCC(=O)[N+](=O)[O-] + CSC=O: 40.3; 28.7
CSC(=O)CCC(=O)[N+](=O)[O-] + chlorine (ClCl) → O=C(CCC(=O)[N+](=O)[O-])SCCl + hydrogen chloride (Cl): -103.4; -99.3
CSC(=O)CCC(=O)[N+](=O)[O-] + methane (C) → CCCC(=O)SC + O=C[N+](=O)[O-]: 48.7; 37.2
CSC(=O)CCC(=O)[N+](=O)[O-] + chlorine (ClCl) → CSC(=O)C(Cl)CC(=O)[N+](=O)[O-] + hydrogen chloride (Cl): -102.7; -100.2
CSC(=O)CCC(=O)[N+](=O)[O-] + water (O) → CSC(=O)CCC(=O)O + O=[NH+][O-]: -41.9; -45.7
CSC(=O)CCC(=O)[N+](=O)[O-] + hydrogen peroxide (OO) → CS(=O)C(=O)CCC(=O)[N+](=O)[O-] + water (O): -172.8; -166.2
CB(C)Cc1ccc(C)cc1 + chlorine (ClCl) → CB(C)C(Cl)c1ccc(C)cc1 + hydrogen chloride (Cl): -120.1; -115.9
CB(C)Cc1ccc(C)cc1 + chlorine (ClCl) → CB(C)Cc1ccc(C)cc1Cl + hydrogen chloride (Cl): -131.3; -127.3
CB(C)Cc1ccc(C)cc1 + chlorine (ClCl) → CB(C)Cc1ccc(C)c(Cl)c1 + hydrogen chloride (Cl): -128.8; -123.5
CB(C)Cc1ccc(C)cc1 + nitric acid (O[N+](=O)[O-]) → CB(C)Cc1ccc(C)c([N+](=O)[O-])c1 + water (O): -124.0; -114.0
CB(C)Cc1ccc(C)cc1 + chlorine (ClCl) → CB(C)Cc1ccc(CCl)cc1 + hydrogen chloride (Cl): -115.9; -111.2
C=Cc1cscc1C + 1,3-butadiene (C=CC=C) → Cc1cscc1C1CC=CCC1: -157.5; -96.8
C=Cc1cscc1C + nitric acid (O[N+](=O)[O-]) → C=Cc1csc([N+](=O)[O-])c1C + water (O): -111.6; -107.4
C=Cc1cscc1C + methane (C) → ethylene (C=C) + Cc1cscc1C: 24.1; 20.0
C=Cc1cscc1C + hydrogen chloride (Cl) → Cc1cscc1CCCl: -57.1; -15.3
C=Cc1cscc1C + chlorine (ClCl) → C=Cc1cscc1CCl + hydrogen chloride (Cl): -115.3; -114.4
C=Cc1cscc1C + bromine (BrBr) → Cc1cscc1C(Br)CBr: -113.0; -64.8
C=Cc1cscc1C + hydrogen bromide (Br) → Cc1cscc1CCBr: -66.3; -24.3
C=Cc1cscc1C + water (O) → Cc1cscc1C(C)O: -43.1; 2.5
C#CCNC(N)=S + methane (C) → acetylene (C#C) + CCNC(N)=S: 17.5; 18.8
C#CCNC(N)=S + chlorine (ClCl) → C#CC(Cl)NC(N)=S + hydrogen chloride (Cl): -114.3; -110.3
C#CCNC(N)=S + methane (C) → propyne (C#CC) + CNC(N)=S: 4.5; -0.5
C#CCNC(N)=S + hydrogen ([H][H]) → C=CCNC(N)=S: -178.8; -138.7
C=CC=C(Cl)C(=O)C1CO1 + hydrogen chloride (Cl) → C=CC(Cl)C(Cl)C(=O)C1CO1: -29.4; 15.7
C=CC=C(Cl)C(=O)C1CO1 + 1,3-butadiene (C=CC=C) → C=CC1CC=CCC1(Cl)C(=O)C1CO1: -152.2; -88.2
C=CC=C(Cl)C(=O)C1CO1 + hydrogen bromide (Br) → CC(Br)C=C(Cl)C(=O)C1CO1: -57.7; -12.9
C=CC=C(Cl)C(=O)C1CO1 + water (O) → O=C(C(Cl)=CCCO)C1CO1: -16.7; 27.8
C=CC=C(Cl)C(=O)C1CO1 + chlorine (ClCl) → C=CC=C(Cl)C(=O)C1(Cl)CO1 + hydrogen chloride (Cl): -122.6; -119.3
C=CC=C(Cl)C(=O)C1CO1 + hydrogen bromide (Br) → O=C(C(Cl)=CCCBr)C1CO1: -50.0; -5.3
C=CC=C(Cl)C(=O)C1CO1 + methane (C) → C=CC=C(Cl)C=O + methyloxirane (CC1CO1): 15.3; 6.5
C=CC=C(Cl)C(=O)C1CO1 + hydrogen ([H][H]) → C=CC=C(Cl)C(O)C1CO1: -76.4; -39.6
Clc1ccc(Cl)cc1 + chlorine (ClCl) → Clc1ccc(Cl)c(Cl)c1 + hydrogen chloride (Cl): -111.3; -112.5
Clc1ccc(Cl)cc1 + nitric acid (O[N+](=O)[O-]) → O=[N+]([O-])c1cc(Cl)ccc1Cl + water (O): -91.5; -89.5
CO[SiH2]c1ccc(C(F)(F)F)cc1 + chlorine (ClCl) → CO[SiH2]c1ccc(C(F)(F)F)c(Cl)c1 + hydrogen chloride (Cl): -109.4; -106.0
CO[SiH2]c1ccc(C(F)(F)F)cc1 + nitric acid (O[N+](=O)[O-]) → CO[SiH2]c1ccc(C(F)(F)F)cc1[N+](=O)[O-] + water (O): -136.6; -127.2
CO[SiH2]c1ccc(C(F)(F)F)cc1 + chlorine (ClCl) → FC(F)(F)c1ccc([SiH2]OCCl)cc1 + hydrogen chloride (Cl): -132.9; -126.9
CO[SiH2]c1ccc(C(F)(F)F)cc1 + nitric acid (O[N+](=O)[O-]) → CO[SiH2]c1ccc(C(F)(F)F)c([N+](=O)[O-])c1 + water (O): -91.1; -85.6
CO[SiH2]c1ccc(C(F)(F)F)cc1 + chlorine (ClCl) → CO[SiH2]c1ccc(C(F)(F)F)cc1Cl + hydrogen chloride (Cl): -125.0; -122.9
CO[SiH2]c1ccc(C(F)(F)F)cc1 + methane (C) → CO[SiH2]c1ccc(C)cc1 + fluoroform (FC(F)F): 20.1; 9.3